Conformers (calculated, gas phase, atoms numbered as in the SMILES, hydrogens last, ±0.1 kcal/mol):

C#C[C@@H](CBr)C(=O)NCC(N)=O:

conformer  shape                                                                                                                           relative energy (kcal/mol)
1          C2-C3-C4-Br5 63°; C2-C3-C6-O7 179°; C3-C6-N8-C9 179°; C6-N8-C9-C10 97°; N8-C9-C10-N11 -12°                                      0.00
2          C2-C3-C4-Br5 63°; C2-C3-C6-O7 178°; C3-C6-N8-C9 -176°; C6-N8-C9-C10 172°; N8-C9-C10-N11 -177°                                   0.64
3          C2-C3-C4-Br5 -174°; C2-C3-C6-O7 -78°; C3-C6-N8-C9 -179°; C6-N8-C9-C10 -84°; N8-C9-C10-N11 70°; hydrogen bond N11-H···O7 2.08 Å  1.59
4          C2-C3-C4-Br5 -172°; C2-C3-C6-O7 -81°; C3-C6-N8-C9 -178°; C6-N8-C9-C10 82°; N8-C9-C10-N11 -71°; hydrogen bond N11-H···O7 2.06 Å  1.80
5          C2-C3-C4-Br5 -172°; C2-C3-C6-O7 -80°; C3-C6-N8-C9 -179°; C6-N8-C9-C10 180°; N8-C9-C10-N11 179°                                  2.13

C#C[C@@H](CC(=O)O)C(=O)NC:

conformer  shape                                                                                                                         relative energy (kcal/mol)
1          C2-C3-C4-C5 65°; C3-C4-C5-O6 8°; C4-C5-O7-H16 -178°; C2-C3-C8-O9 -174°; C3-C8-N10-C11 -175°                                   0.00
2          C2-C3-C4-C5 -146°; C3-C4-C5-O6 128°; C4-C5-O7-H16 -1°; C2-C3-C8-O9 -172°; C3-C8-N10-C11 179°; hydrogen bond O7-H···O9 1.68 Å  0.52
3          C2-C3-C4-C5 -164°; C3-C4-C5-O6 33°; C4-C5-O7-H16 -178°; C2-C3-C8-O9 -144°; C3-C8-N10-C11 -179°                                0.70
4          C2-C3-C4-C5 61°; C3-C4-C5-O6 -110°; C4-C5-O7-H16 -1°; C2-C3-C8-O9 -152°; C3-C8-N10-C11 179°; hydrogen bond O7-H···O9 1.85 Å   1.90
5          C2-C3-C4-C5 60°; C3-C4-C5-O6 -109°; C4-C5-O7-H16 -2°; C2-C3-C8-O9 -150°; C3-C8-N10-C11 180°; hydrogen bond O7-H···O9 1.85 Å   1.93

C#C[C@@H](COC(C)=O)C(=O)NCC(N)=O:

conformer  shape                                                                                                                                                            relative energy (kcal/mol)
1          C2-C3-C4-O5 168°; C3-C4-O5-C6 71°; C4-O5-C6-C7 -172°; C2-C3-C9-O10 154°; C3-C9-N11-C12 -176°; hydrogen bond N14-H···O10 2.04 Å                                   0.00
2          C2-C3-C4-O5 170°; C3-C4-O5-C6 71°; C4-O5-C6-C7 -170°; C2-C3-C9-O10 154°; C3-C9-N11-C12 -180°                                                                     0.90
3          C2-C3-C4-O5 -65°; C3-C4-O5-C6 176°; C4-O5-C6-C7 -179°; C2-C3-C9-O10 180°; C3-C9-N11-C12 -180°                                                                    1.33
4          C2-C3-C4-O5 -90°; C3-C4-O5-C6 -75°; C4-O5-C6-C7 -178°; C2-C3-C9-O10 -18°; C3-C9-N11-C12 178°; hydrogen bond N11-H···O8 2.12 Å; hydrogen bond N14-H···O10 2.03 Å  1.66
5          C2-C3-C4-O5 -178°; C3-C4-O5-C6 -174°; C4-O5-C6-C7 -180°; C2-C3-C9-O10 141°; C3-C9-N11-C12 -178°; hydrogen bond N14-H···O10 2.06 Å                                2.10

C#CC[C@@H](C(=O)NCC(N)=O)C1CC1:

conformer  shape                                                                                                                    relative energy (kcal/mol)
1          C2-C3-C4-C5 64°; C3-C4-C5-O6 60°; C4-C5-N7-C8 177°; C5-N7-C8-C9 84°; N7-C8-C9-N10 -66°; hydrogen bond N10-H···O6 2.02 Å  0.00
2          C2-C3-C4-C5 65°; C3-C4-C5-O6 50°; C4-C5-N7-C8 178°; C5-N7-C8-C9 84°; N7-C8-C9-N10 -65°; hydrogen bond N10-H···O6 2.03 Å  0.50
3          C2-C3-C4-C5 65°; C3-C4-C5-O6 58°; C4-C5-N7-C8 177°; C5-N7-C8-C9 -173°; N7-C8-C9-N10 -179°                                0.97
4          C2-C3-C4-C5 176°; C3-C4-C5-O6 41°; C4-C5-N7-C8 -170°; C5-N7-C8-C9 157°; N7-C8-C9-N10 -179°                               1.71

C#CC[C@@H](Cl)C(=O)NCC(F)(F)F:

conformer  shape                                                                                          relative energy (kcal/mol)
1          C2-C3-C4-Cl5 -65°; C3-C4-C6-O7 69°; C4-C6-N8-C9 175°; C6-N8-C9-C10 -102°; N8-C9-C10-F11 -178°  0.00
2          C2-C3-C4-Cl5 -64°; C3-C4-C6-O7 64°; C4-C6-N8-C9 178°; C6-N8-C9-C10 111°; N8-C9-C10-F11 -61°    0.13
3          C2-C3-C4-Cl5 64°; C3-C4-C6-O7 53°; C4-C6-N8-C9 -176°; C6-N8-C9-C10 107°; N8-C9-C10-F11 -60°    0.61

C#CC[C@@H](NC(C)=O)C(=O)NCC=C:

conformer  shape                                                                                                                           relative energy (kcal/mol)
1          C2-C3-C4-N5 -45°; C3-C4-N5-C6 -153°; C4-N5-C6-C7 179°; C3-C4-C9-O10 -7°; C4-C9-N11-C12 175°; hydrogen bond N11-H···O8 1.98 Å    0.00
2          C2-C3-C4-N5 -53°; C3-C4-N5-C6 -124°; C4-N5-C6-C7 172°; C3-C4-C9-O10 46°; C4-C9-N11-C12 178°                                     1.16
3          C2-C3-C4-N5 170°; C3-C4-N5-C6 -155°; C4-N5-C6-C7 -178°; C3-C4-C9-O10 -27°; C4-C9-N11-C12 173°; hydrogen bond N11-H···O8 2.17 Å  1.51